Calculated tautomeric equilibria (isolated molecules, 298.15 K, ±1.2 to 3 kJ/mol)

tautomer A                     tautomer B                     ΔH (A to B) (kJ/mol)  ΔG (A to B) (kJ/mol)  B at equilibrium (%)
O=C(CC1CO1)SCO                 OCSC(O)=CC1CO1                 58.3                  60.6                  <1
COC(=O)CNC(=O)C(N)C(C)(C)C     COC(=O)CNC(O)=C(N)C(C)(C)C     111.7                 113.0                 <1
COC(=O)CNC(=O)C(N)C(C)(C)C     COC(=O)CNC(O)C(=N)C(C)(C)C     88.6                  89.6                  <1
COC(=O)CNC(=O)C(N)C(C)(C)C     COC(O)=CNC(O)C(=N)C(C)(C)C     182.4                 185.0                 <1
COC(=O)CNC(=O)C(N)C(C)(C)C     COC(O)=CN=C(O)C(N)C(C)(C)C     137.1                 137.9                 <1
CC(C)CNS(=O)(=O)C[N+](=O)[O-]  CC(C)CNS(=O)(=O)C=[N+]([O-])O  51.1                  51.0                  <1
Oc1ccc(F)s1                    O=C1CC=C(F)S1                  -34.5                 -34.3                 >99
COCCC(=O)N(C)C                 COCC=C(O)N(C)C                 81.7                  88.4                  <1
CP(C)CC=S                      CP(C)C=CS                      -2.4                  -2.9                  76
CC(=O)CC(Cl)CCO                C=C(O)CC(Cl)CCO                51.6                  48.8                  <1
CC(=O)CC(Cl)CCO                CC(O)=CC(Cl)CCO                42.5                  40.1                  <1